Bonds broken and formed (calculated, isolated molecules, 298.15 K, bond dissociation enthalpies in kJ/mol, machine-learned potential, ±3 kJ/mol):

CS(=O)(=O)c1cccc(C(=O)CC(N)=O)c1 + Br -> CS(=O)(=O)c1cccc(C(=O)CBr)c1 + NC=O; broken C-C in CS(=O)(=O)c1cccc(C(=O)CC(N)=O)c1 344, Br-H in Br 365; formed C-Br in CS(=O)(=O)c1cccc(C(=O)CBr)c1 261, C-H in NC=O 393; ΔH 709 - 654 = 55 kJ/mol

CS(=O)(=O)c1cccc(C(=O)CC=O)c1 + N -> CS(N)(=O)=O + O=CCC(=O)c1ccccc1; broken S-C in CS(=O)(=O)c1cccc(C(=O)CC=O)c1 345, N-H in N 449; formed S-N in CS(N)(=O)=O 328, C-H in O=CCC(=O)c1ccccc1 472; ΔH 794 - 800 = -6 kJ/mol

CS(=O)(=O)c1cccc(C(=O)CCN)c1 + C -> CCCC(=O)c1cccc(S(C)(=O)=O)c1 + N; broken C-N in CS(=O)(=O)c1cccc(C(=O)CCN)c1 363, C-H in C 438; formed C-C in CCCC(=O)c1cccc(S(C)(=O)=O)c1 376, N-H in N 449; ΔH 801 - 825 = -24 kJ/mol

CS(=O)(=O)c1cccc(C(=O)CCO)c1 + ClCl -> OCCl + CS(=O)(=O)c1cccc(C(=O)CCl)c1; broken C-C in CS(=O)(=O)c1cccc(C(=O)CCO)c1 348, Cl-Cl in ClCl 242; formed C-Cl in OCCl 348, C-Cl in CS(=O)(=O)c1cccc(C(=O)CCl)c1 315; ΔH 590 - 663 = -73 kJ/mol

CSCC(=O)c1cccc(-c2ccccc2)c1 + Br -> CSCC(=O)Br + c1ccc(-c2ccccc2)cc1; broken C-C in CSCC(=O)c1cccc(-c2ccccc2)c1 413, Br-H in Br 365; formed C-Br in CSCC(=O)Br 287, C-H in c1ccc(-c2ccccc2)cc1 471; ΔH 778 - 758 = 20 kJ/mol